Electron affinities of radicals (calculated, gas phase, 298.15 K, ±0.6 kcal/mol)

| radical | anion | electron affinity (kcal/mol) |
| --- | --- | --- |
| CC([CH]C(=O)O)Cc1ccccc1 | CC([CH-]C(=O)O)Cc1ccccc1 | 44.5 |
| CC(CC([O])=O)Cc1ccccc1 | CC(CC(=O)[O-])Cc1ccccc1 | 81.7 |
| COC(=O)c1cccc([N]CC2CC2)c1 | COC(=O)c1cccc([N-]CC2CC2)c1 | 45.9 |
| CC1CCC(C(C)[CH]C(=O)O)C1 | CC1CCC(C(C)[CH-]C(=O)O)C1 | 42.8 |
| CC1CCC(C(C)CC([O])=O)C1 | CC1CCC(C(C)CC(=O)[O-])C1 | 78.6 |
| CP(C)C12CCC1COC([NH])C2 | CP(C)C12CCC1COC([NH-])C2 | 34.1 |
| [C]#Cc1cccc(C(=O)NCOC)c1 | [C-]#Cc1cccc(C(=O)NCOC)c1 | 80.4 |
| C#Cc1cccc(C(=O)[N]COC)c1 | C#Cc1cccc(C(=O)[N-]COC)c1 | 74.8 |
| [O]C(=CC(=O)Cc1ccccc1)CO | O=C(C=C([O-])CO)Cc1ccccc1 | 76.8 |